## Bond dissociation enthalpy by substituent (computed, gas phase, 298.15 K, machine-learned potential, ±0.6 kcal/mol)

substituent	molecule	product	bond dissociation enthalpy (kcal/mol)
ethyl	CCc1c[nH]c2cc(Cc3ccccc3)ccc12	CCc1c[nH]c2[c]c(Cc3ccccc3)ccc12 + [H]	113.3
hydroxymethyl	OCc1c[nH]c2cc(Cc3ccccc3)ccc12	OCc1c[nH]c2[c]c(Cc3ccccc3)ccc12 + [H]	113.4
ethynyl	C#Cc1c[nH]c2cc(Cc3ccccc3)ccc12	C#Cc1c[nH]c2[c]c(Cc3ccccc3)ccc12 + [H]	113.6
aminomethyl	NCc1c[nH]c2cc(Cc3ccccc3)ccc12	NCc1c[nH]c2[c]c(Cc3ccccc3)ccc12 + [H]	113.3
methyl	Cc1c[nH]c2cc(Cc3ccccc3)ccc12	Cc1c[nH]c2[c]c(Cc3ccccc3)ccc12 + [H]	113.4
amino	Nc1c[nH]c2cc(Cc3ccccc3)ccc12	Nc1c[nH]c2[c]c(Cc3ccccc3)ccc12 + [H]	113.5
H	c1ccc(Cc2ccc3cc[nH]c3c2)cc1	[c]1c(Cc2ccccc2)ccc2cc[nH]c12 + [H]	113.4
methylthio	CSc1c[nH]c2cc(Cc3ccccc3)ccc12	CSc1c[nH]c2[c]c(Cc3ccccc3)ccc12 + [H]	113.5
methoxy	COc1c[nH]c2cc(Cc3ccccc3)ccc12	COc1c[nH]c2[c]c(Cc3ccccc3)ccc12 + [H]	113.6
vinyl	C=Cc1c[nH]c2cc(Cc3ccccc3)ccc12	C=Cc1c[nH]c2[c]c(Cc3ccccc3)ccc12 + [H]	113.5
cyano	N#Cc1c[nH]c2cc(Cc3ccccc3)ccc12	N#Cc1c[nH]c2[c]c(Cc3ccccc3)ccc12 + [H]	114.2
hydroxy	Oc1c[nH]c2cc(Cc3ccccc3)ccc12	Oc1c[nH]c2[c]c(Cc3ccccc3)ccc12 + [H]	113.6

substituent	molecule	product	bond dissociation enthalpy (kcal/mol)
hydroxymethyl	O=C(NC(O)CO)c1ccccc1	O=C(NC(O)CO)c1cc[c]cc1 + [H]	112.9
benzyl	O=C(NC(O)Cc1ccccc1)c1ccccc1	O=C(NC(O)Cc1ccccc1)c1cc[c]cc1 + [H]	112.9
chloro	O=C(NC(O)Cl)c1ccccc1	O=C(NC(O)Cl)c1cc[c]cc1 + [H]	113.1
ethyl	CCC(O)NC(=O)c1ccccc1	CCC(O)NC(=O)c1cc[c]cc1 + [H]	112.9
acetamido	CC(=O)NC(O)NC(=O)c1ccccc1	CC(=O)NC(O)NC(=O)c1cc[c]cc1 + [H]	112.9
formyl	O=CC(O)NC(=O)c1ccccc1	O=CC(O)NC(=O)c1cc[c]cc1 + [H]	113.0
cyclopropyl	O=C(NC(O)C1CC1)c1ccccc1	O=C(NC(O)C1CC1)c1cc[c]cc1 + [H]	112.9
methylsulfonyl	CS(=O)(=O)C(O)NC(=O)c1ccccc1	CS(=O)(=O)C(O)NC(=O)c1cc[c]cc1 + [H]	113.0
methylthio	CSC(O)NC(=O)c1ccccc1	CSC(O)NC(=O)c1cc[c]cc1 + [H]	113.0
carboxy	O=C(NC(O)C(=O)O)c1ccccc1	O=C(NC(O)C(=O)O)c1cc[c]cc1 + [H]	113.5
carbamoyl	NC(=O)C(O)NC(=O)c1ccccc1	NC(=O)C(O)NC(=O)c1cc[c]cc1 + [H]	113.0
methyl	CC(O)NC(=O)c1ccccc1	CC(O)NC(=O)c1cc[c]cc1 + [H]	113.5

substituent	molecule	product	bond dissociation enthalpy (kcal/mol)
carboxy	CC(=O)CC(C)CC(=O)O	[CH2]C(C)=O + C[CH]CC(=O)O	83.1
acetoxy	CC(=O)CC(C)COC(C)=O	[CH2]C(C)=O + C[CH]COC(C)=O	84.5
chloro	CC(=O)CC(C)CCl	[CH2]C(C)=O + C[CH]CCl	82.6
benzyl	CC(=O)CC(C)CCc1ccccc1	[CH2]C(C)=O + C[CH]CCc1ccccc1	83.0
fluoro	CC(=O)CC(C)CF	[CH2]C(C)=O + C[CH]CF	84.0
methyl	CCC(C)CC(C)=O	C[CH]CC + [CH2]C(C)=O	82.2
mercapto	CC(=O)CC(C)CS	[CH2]C(C)=O + C[CH]CS	82.2
ethyl	CCCC(C)CC(C)=O	C[CH]CCC + [CH2]C(C)=O	82.2
amino	CC(=O)CC(C)CN	[CH2]C(C)=O + C[CH]CN	84.7
cyclopropyl	CC(=O)CC(C)CC1CC1	[CH2]C(C)=O + C[CH]CC1CC1	82.8
aminomethyl	CC(=O)CC(C)CCN	[CH2]C(C)=O + C[CH]CCN	83.2
acetamido	CC(=O)CC(C)CNC(C)=O	[CH2]C(C)=O + C[CH]CNC(C)=O	85.9